Electron affinities of radicals, computed (gas phase, 298.15 K, machine-learned potential, ±2 kJ/mol):

radical                          anion                             electron affinity (kJ/mol)
C=CC(C#CC)OC(=O)CC[NH]           C=CC(C#CC)OC(=O)CC[NH-]           109
C=CC(C#CC)OC(=O)[CH]c1ccco1      C=CC(C#CC)OC(=O)[CH-]c1ccco1      182
C=CC(C#CC)OC(=O)[CH]CN           C=CC(C#CC)OC(=O)[CH-]CN           193
C=CC(C#CC)OC(=O)[CH]c1ccc(C)cc1  C=CC(C#CC)OC(=O)[CH-]c1ccc(C)cc1  196
C=C[C](C#N)OC(=O)COC(F)(F)F      C=C[C-](C#N)OC(=O)COC(F)(F)F      214
C=CC(C#N)OC(=O)[CH]OC(F)(F)F     C=CC(C#N)OC(=O)[CH-]OC(F)(F)F     259